Electron affinities of radicals (calculated, isolated molecules, 298.15 K, ±0.03 eV):

radical,anion,electron affinity (eV)
COC(=O)[C]1CC(C(C)(C)C)C(=O)O1,COC(=O)[C-]1CC(C(C)(C)C)C(=O)O1,1.715
COC(=O)C1C[C](C(C)(C)C)C(=O)O1,COC(=O)C1C[C-](C(C)(C)C)C(=O)O1,1.911